# Computed tautomers (gas phase, 298.15 K, machine-learned potential, ±1.7 kJ/mol)

tautomer A,tautomer B,ΔH (A to B) (kJ/mol),ΔG (A to B) (kJ/mol),B at equilibrium (%)
O=[N+]([O-])CCC(Cl)=[N+]([O-])O,O=[N+]([O-])CCC(Cl)[N+](=O)[O-],-45.8,-45.3,>99
O=[N+]([O-])C(Cl)CC=[N+]([O-])O,O=[N+]([O-])CCC(Cl)[N+](=O)[O-],-39.7,-38.6,>99
[O-][N+](O)=CCC(Cl)=[N+]([O-])O,O=[N+]([O-])CCC(Cl)[N+](=O)[O-],-96.8,-98.7,>99
COC1C=C(O)N(C)C1,COC1CC(=O)N(C)C1,-110.4,-112.9,>99
CC1C=C(S)C(O)O1,CC1CC(S)C(=O)O1,-95.4,-93.2,>99
CC1CC(=S)C(O)O1,CC1CC(S)C(=O)O1,-102.9,-102.2,>99
CC1CC(S)=C(O)O1,CC1CC(S)C(=O)O1,-83.2,-82.0,>99
C=CCNCC(=N)O,C=CCNCC(N)=O,-52.2,-54.3,>99
C=CCNC=C(N)O,C=CCNCC(N)=O,-92.3,-91.2,>99
S=C1CN=C(S)C=N1,Sc1cnc(S)cn1,-102.3,-101.6,>99
S=C1CNC(=S)C=N1,Sc1cnc(S)cn1,-71.9,-72.0,>99
S=c1cnc(S)c[nH]1,Sc1cnc(S)cn1,-19.8,-17.5,>99
C=C(NC)c1ccc(N)cc1,CN=C(C)c1ccc(N)cc1,-12.6,-15.5,>99
CNC(C)=C1C=CC(=N)C=C1,CN=C(C)c1ccc(N)cc1,-81.5,-80.8,>99
N#CC=C(O)C=C(O)[SiH3],N#CCC(=O)CC(=O)[SiH3],-6.2,-11.5,>99
N#CCC(=O)C=C(O)[SiH3],N#CCC(=O)CC(=O)[SiH3],25.9,21.3,<1
N#CC=C(O)CC(=O)[SiH3],N#CCC(=O)CC(=O)[SiH3],-13.7,-16.7,>99
N#CCC(O)=CC(=O)[SiH3],N#CCC(=O)CC(=O)[SiH3],15.2,11.5,<1
CSC=C(O)Nc1cccc(C)c1,CSCC(=O)Nc1cccc(C)c1,-89.7,-89.1,>99
CSCC(O)=Nc1cccc(C)c1,CSCC(=O)Nc1cccc(C)c1,-55.0,-54.0,>99